**Computed reaction enthalpies from bond strengths (gas phase, 298.15 K, bond dissociation enthalpies in kJ/mol, machine-learned potential, ±2 kJ/mol)**

C#Cc1cnc(C(N)=O)nc1 + F → NF + C#Cc1cnc(C=O)nc1; broken N-C in C#Cc1cnc(C(N)=O)nc1 427, F-H in F 570; formed N-F in NF 292, C-H in C#Cc1cnc(C=O)nc1 382; ΔH 997 - 674 = 323 kJ/mol